**Computed proton affinities (gas phase, 298.15 K, machine-learned potential, ±0.5 kcal/mol)**

CSC1CCN(C#N)C1:

ion formed: atom, proton affinity (kcal/mol)
CSC1CCN(C#[NH+])C1: N, 210.0
CSC1CC[NH+](C#N)C1: N, 198.5
C[SH+]C1CCN(C#N)C1: S, 198.4

CSC1CCN(C(C)=O)C1:

CSC1CCN(C(C)=[OH+])C1: O, 222.2
C[SH+]C1CCN(C(C)=O)C1: S, 201.0

CSC1CCN(C(C)C)C1:

CSC1CC[NH+](C(C)C)C1: N, 236.7
C[SH+]C1CCN(C(C)C)C1: S, 207.7

CSC1CCN(C(F)(F)F)C1:

CSC1CC[NH+](C(F)(F)F)C1: N, 208.8
C[SH+]C1CCN(C(F)(F)F)C1: S, 199.0

CSC1CCN(C(N)=O)C1:

CSC1CCN(C(N)=[OH+])C1: O, 222.0
C[SH+]C1CCN(C(N)=O)C1: S, 207.3

CSC1CCN(C)C1:

CSC1CC[NH+](C)C1: N, 230.0
C[SH+]C1CCN(C)C1: S, 206.6

CSC1CCN(CN)C1:

CSC1CC[NH+](CN)C1: N, 235.3
CSC1CCN(C[NH3+])C1: N, 229.2
C[SH+]C1CCN(CN)C1: S, 205.8

CSC1CCN(CO)C1:

CSC1CC[NH+](CO)C1: N, 230.0
C[SH+]C1CCN(CO)C1: S, 205.1

CSC1CCN(Cc2ccccc2)C1:

CSC1CC[NH+](Cc2ccccc2)C1: N, 236.3
C[SH+]C1CCN(Cc2ccccc2)C1: S, 209.2

CSC1CCN(F)C1:

CSC1CC[NH+](F)C1: N, 209.8
C[SH+]C1CCN(F)C1: S, 202.3

CSC1CCN(N)C1:

CSC1CC[NH+](N)C1: N, 227.3
CSC1CCN([NH3+])C1: N, 221.6
C[SH+]C1CCN(N)C1: S, 203.2

CSC1CCN(OC(C)=O)C1:

CSC1CC[NH+](OC(C)=O)C1: N, 225.2
CSC1CCN(OC(C)=[OH+])C1: O, 211.7
C[SH+]C1CCN(OC(C)=O)C1: S, 206.8
CSC1CCN([OH+]C(C)=O)C1: O, 198.5